## Geometry of CSc1ccc(C#N)nn1, C6H5N3S, calculated (gas phase, Å, at the energy minimum)

Rotational constants (GHz): 4.048, 0.605, 0.528

15
C6H5N3S
H -1.24 -1.99 0.86
C -0.52 -1.19 0.77
H -1.52 1.82 -2.10
C -1.44 0.87 -2.62
C 1.36 0.05 1.48
N 1.28 0.88 0.45
H 0.59 -1.66 2.56
N 0.31 0.71 -0.45
C 0.48 -1.02 1.70
H -0.45 0.75 -3.03
S -1.82 -0.49 -1.49
C -0.56 -0.29 -0.30
N 3.27 0.46 3.19
H -2.19 0.80 -3.40
C 2.43 0.30 2.41